Distorted molecules, computed positions (Å), displacements from the relaxed shape (Å), forces (kcal/mol/Å, ±0.2) and work on the way back, half of force times distance (kcal/mol). Atoms in the order of the SMILES, hydrogens last

C=CC[C@H](F)COC(C)=O

21
positions, displacements, forces, work
C -0.181 -1.327 -2.278 0.025 -0.031 0.009 3.1 58.5 40.0 0.7
C 0.897 -0.563 -2.544 0.008 0.014 -0.011 6.8 -31.4 -23.7 0.1
C 1.344 0.613 -1.712 -0.057 0.027 0.022 22.6 -62.6 -27.5 1.8
C 0.546 0.863 -0.520 -0.070 -0.064 -0.035 58.3 72.5 29.3 4.9
F 1.013 2.181 -0.056 0.001 -0.016 0.007 -20.4 -21.2 -11.4 -0.1
C 0.903 -0.014 0.559 0.015 0.021 -0.086 2.8 -34.6 85.2 4.0
O 0.098 0.229 1.849 -0.004 -0.032 0.044 71.3 16.6 -38.8 1.3
C -1.110 -0.168 1.775 0.061 0.002 0.005 -105.6 -10.4 29.1 3.2
C -1.965 0.223 3.046 -0.074 0.035 0.011 109.2 -10.4 -3.2 4.2
O -1.653 -0.747 0.856 -0.007 0.020 0.019 15.4 -1.7 -10.8 0.2
H -0.892 -1.084 -1.436 -0.042 0.036 -0.001 21.5 -9.9 -22.0 0.6
H -0.445 -2.087 -2.916 0.038 0.015 0.034 -12.1 -39.6 -28.3 1.0
H 1.571 -0.869 -3.445 0.086 -0.048 -0.041 -28.5 17.6 39.6 2.5
H 2.385 0.404 -1.454 -0.062 -0.009 0.007 0.5 5.1 6.7 0.0
H 1.380 1.418 -2.364 -0.023 -0.059 0.001 -2.9 44.3 -20.5 1.3
H -0.471 0.920 -0.644 -0.020 -0.063 0.050 -53.7 7.7 -11.9 0.0
H 0.705 -1.035 0.328 0.002 0.021 0.008 -2.3 -16.4 -8.7 0.2
H 1.938 0.066 0.931 0.018 -0.010 -0.036 -11.9 7.6 -10.4 0.0
H -1.897 1.311 3.077 -0.037 0.045 -0.101 -8.2 -4.3 11.8 0.5
H -2.901 -0.201 3.017 0.016 -0.046 0.043 -48.1 -12.9 -9.4 0.3
H -1.389 -0.277 3.891 0.000 -0.005 0.009 -17.8 25.3 -15.0 0.1

Sum of the work: 26.7 kcal/mol. Energy above the relaxed shape: 27.1 kcal/mol

ClC/C=C\OCC1CCC1

23
positions, displacements, forces, work
Cl 1.489 -3.342 -1.001 0.000 0.000 0.000 -4.1 11.1 -9.0 0.0
C 2.123 -1.793 -1.779 -0.093 0.055 -0.071 171.4 -89.3 112.6 14.4
C 2.693 -0.940 -0.636 0.000 0.000 0.000 -27.6 2.3 -26.2 0.0
C 2.089 0.213 -0.345 0.000 0.000 0.000 3.6 1.5 4.4 0.0
O 1.035 0.679 -1.061 0.000 0.000 0.000 -0.2 0.2 -0.4 0.0
C 0.134 1.488 -0.303 0.000 0.000 0.000 0.5 0.3 -0.2 0.0
C -0.663 0.662 0.670 0.000 0.000 0.000 -0.6 -0.2 1.0 0.0
C -1.872 1.328 1.368 0.000 0.000 0.000 0.4 0.2 -0.4 0.0
C -2.626 -0.013 1.222 0.000 0.000 0.000 0.1 0.1 -0.5 0.0
C -1.630 -0.401 0.106 0.000 0.000 0.000 0.0 0.3 0.4 0.0
H 3.023 -2.195 -2.346 0.000 0.000 0.000 -33.6 15.6 4.8 0.0
H 1.441 -1.386 -2.306 0.000 0.000 0.000 -107.8 63.4 -81.1 0.0
H 3.554 -1.230 -0.051 0.000 0.000 0.000 -1.3 -5.8 -5.9 0.0
H 2.432 0.854 0.460 0.000 0.000 0.000 -0.4 1.1 0.8 0.0
H 0.695 2.278 0.210 0.000 0.000 0.000 -0.2 -0.3 -0.2 0.0
H -0.522 1.951 -1.038 0.000 0.000 0.000 -0.1 0.1 0.0 0.0
H -0.001 0.210 1.412 0.000 0.000 0.000 -0.1 0.1 -0.3 0.0
H -2.310 2.096 0.728 0.000 0.000 0.000 0.0 -0.3 0.2 0.0
H -1.727 1.735 2.366 0.000 0.000 0.000 -0.1 -0.1 -0.1 0.0
H -2.490 -0.636 2.104 0.000 0.000 0.000 0.1 -0.3 0.4 0.0
H -3.683 0.024 0.972 0.000 0.000 0.000 -0.1 0.0 -0.1 0.0
H -1.997 -0.098 -0.875 0.000 0.000 0.000 -0.1 0.0 -0.3 0.0
H -1.280 -1.429 0.053 0.000 0.000 0.000 0.1 -0.1 0.1 0.0

Sum of the work: 14.4 kcal/mol. Energy above the relaxed shape: 13.2 kcal/mol

O=C1NC(=O)[C@@H](CCO)[C@H]1Cc1ccccc1

32
positions, displacements, forces, work
O -2.334 2.934 0.604 0.000 0.000 0.000 0.4 0.0 -0.2 0.0
C -1.343 2.537 0.048 0.000 0.000 0.000 -0.5 -0.1 0.6 0.0
N -0.355 3.346 -0.495 0.000 0.000 0.000 -0.2 1.1 -0.2 0.0
C 0.731 2.655 -0.984 0.000 0.000 0.000 -1.3 -1.3 0.8 0.0
O 1.652 3.165 -1.581 0.000 0.000 0.000 1.1 0.2 -0.2 0.0
C 0.557 1.191 -0.606 0.000 0.000 0.000 -9.2 0.5 1.6 0.0
C 1.503 0.804 0.540 0.000 0.000 0.000 -19.3 10.4 -10.3 0.0
C 2.934 0.892 0.119 -0.055 0.056 -0.075 56.7 -61.2 89.6 6.6
O 3.559 2.126 0.204 0.000 0.000 0.000 -8.3 16.8 -17.0 0.0
C -0.943 1.102 -0.250 0.000 0.000 0.000 -0.6 0.3 -1.7 0.0
C -1.395 0.133 0.837 0.000 0.000 0.000 -0.1 0.5 -0.5 0.0
C -1.270 -1.314 0.431 0.000 0.000 0.000 0.4 -0.4 0.3 0.0
C -1.915 -1.791 -0.712 0.000 0.000 0.000 -0.4 0.4 -0.7 0.0
C -1.811 -3.125 -1.085 0.000 0.000 0.000 -0.8 0.0 -0.6 0.0
C -1.063 -4.010 -0.316 0.000 0.000 0.000 0.4 -0.7 0.2 0.0
C -0.425 -3.551 0.829 0.000 0.000 0.000 0.0 0.5 0.2 0.0
C -0.528 -2.212 1.196 0.000 0.000 0.000 -0.3 -0.2 -0.4 0.0
H -0.426 4.351 -0.534 0.000 0.000 0.000 0.1 -0.5 0.0 0.0
H 0.802 0.582 -1.476 0.000 0.000 0.000 0.1 0.0 0.6 0.0
H 1.331 1.444 1.410 0.000 0.000 0.000 1.4 -0.2 -0.6 0.0
H 1.252 -0.218 0.829 0.000 0.000 0.000 4.3 0.4 -1.5 0.0
H 3.153 0.339 -0.768 0.000 0.000 0.000 -2.1 -1.6 -23.9 0.0
H 3.528 0.268 0.950 0.000 0.000 0.000 -27.4 23.3 -37.8 0.0
H 3.211 2.606 -0.554 0.000 0.000 0.000 5.1 11.8 0.1 0.0
H -1.488 0.862 -1.168 0.000 0.000 0.000 -0.3 0.1 0.0 0.0
H -0.836 0.309 1.755 0.000 0.000 0.000 0.2 0.0 0.3 0.0
H -2.437 0.369 1.058 0.000 0.000 0.000 -0.1 0.0 0.1 0.0
H -2.515 -1.118 -1.312 0.000 0.000 0.000 0.2 -0.3 0.3 0.0
H -2.321 -3.475 -1.972 0.000 0.000 0.000 0.3 0.1 0.4 0.0
H -0.984 -5.048 -0.605 0.000 0.000 0.000 0.0 0.1 0.0 0.0
H 0.152 -4.231 1.439 0.000 0.000 0.000 0.2 0.0 0.0 0.0
H -0.034 -1.863 2.094 0.000 0.000 0.000 0.2 0.1 0.4 0.0

Sum of the work: 6.6 kcal/mol. Energy above the relaxed shape: 7.1 kcal/mol

C=C[C@H](OC(C)=O)S(C)(=O)=O

21
positions, displacements, forces, work
C -0.620 0.086 -2.460 -0.042 -0.010 0.029 64.8 44.8 -39.1 2.2
C 0.544 0.353 -1.827 -0.008 -0.021 0.016 -23.7 7.2 -21.3 0.2
C 0.829 -0.049 -0.446 -0.002 -0.005 -0.008 0.7 5.9 16.4 0.1
O -0.296 -0.707 0.153 -0.035 0.016 0.009 18.7 13.4 -18.1 0.3
C -0.003 -1.878 0.717 -0.033 0.028 -0.054 34.2 -41.5 37.9 2.2
C -1.164 -2.403 1.508 0.009 0.000 0.001 14.7 5.3 11.8 -0.1
O 1.093 -2.414 0.710 -0.009 0.020 -0.007 -26.8 18.2 -11.2 -0.3
S 1.227 1.363 0.646 0.031 -0.015 0.024 -30.3 45.0 -75.0 1.7
C -0.289 2.360 0.579 -0.014 0.012 0.030 25.4 -8.1 -15.0 0.5
O 2.259 2.095 -0.055 -0.002 -0.002 -0.043 -6.6 -12.7 16.4 0.3
O 1.342 0.904 1.959 0.003 0.021 0.000 15.8 -22.2 52.2 0.2
H -1.369 -0.457 -2.020 0.004 0.002 -0.006 -39.9 -26.4 21.0 0.2
H -0.722 0.468 -3.504 -0.004 0.055 0.007 -2.7 -12.7 24.5 0.3
H 1.331 0.929 -2.311 -0.020 0.002 0.006 -4.2 -3.7 1.9 0.0
H 1.765 -0.610 -0.399 0.024 0.035 -0.033 -5.9 -9.6 4.9 0.3
H -1.305 -1.737 2.371 0.038 0.019 0.005 -1.2 -3.2 -7.8 0.1
H -0.966 -3.408 1.882 0.031 0.010 0.041 -0.2 4.7 -6.9 0.1
H -2.017 -2.354 0.877 0.035 -0.001 0.007 -23.0 -2.8 -6.1 0.4
H -0.424 2.685 -0.459 0.008 -0.002 0.012 -2.3 -2.0 9.3 0.0
H -0.096 3.197 1.234 0.001 0.006 0.021 1.0 5.3 2.8 0.0
H -1.097 1.760 0.952 0.010 0.011 0.047 -8.5 -4.9 1.2 0.0

Sum of the work: 8.4 kcal/mol. Energy above the relaxed shape: 8.3 kcal/mol